Effects of one substituent, calculated (gas phase, 298.15 K, machine-learned potential, ±0.5 kcal/mol):

**Bond dissociation enthalpy**

substituent	molecule	product	bond dissociation enthalpy (kcal/mol)
methylthio	CSC1CCN(C(F)(F)F)C(=O)C1	CSC1[CH]CN(C(F)(F)F)C(=O)C1 + [H]	99.4
chloro	O=C1CC(Cl)CCN1C(F)(F)F	O=C1CC(Cl)[CH]CN1C(F)(F)F + [H]	99.5
methyl	CC1CCN(C(F)(F)F)C(=O)C1	CC1[CH]CN(C(F)(F)F)C(=O)C1 + [H]	100.3
acetamido	CC(=O)NC1CCN(C(F)(F)F)C(=O)C1	CC(=O)NC1[CH]CN(C(F)(F)F)C(=O)C1 + [H]	101.3
fluoro	O=C1CC(F)CCN1C(F)(F)F	O=C1CC(F)[CH]CN1C(F)(F)F + [H]	101.6

substituent	molecule	product	bond dissociation enthalpy (kcal/mol)
methoxy	COc1cc2ccc(C#N)cc2o1	COc1cc2[c]cc(C#N)cc2o1 + [H]	114.1
hydroxymethyl	N#Cc1ccc2cc(CO)oc2c1	N#Cc1c[c]c2cc(CO)oc2c1 + [H]	114.1
hydroxy	N#Cc1ccc2cc(O)oc2c1	N#Cc1c[c]c2cc(O)oc2c1 + [H]	114.2
acetamido	CC(=O)Nc1cc2ccc(C#N)cc2o1	CC(=O)Nc1cc2[c]cc(C#N)cc2o1 + [H]	114.3
methoxycarbonyl	COC(=O)c1cc2ccc(C#N)cc2o1	COC(=O)c1cc2[c]cc(C#N)cc2o1 + [H]	114.4

**Deprotonation enthalpy**

substituent	molecule	product	deprotonation enthalpy (kcal/mol)
hydroperoxy	O=CCCOO	O=C[CH-]COO	346.4
carbamoyl	NC(=O)CCC=O	NC(=O)C[CH-]C=O	347.2
trifluoromethoxy	O=CCCOC(F)(F)F	O=C[CH-]COC(F)(F)F	348.3
dimethoxyphosphoryl	COP(=O)(CCC=O)OC	COP(=O)(C[CH-]C=O)OC	352.4
dimethylphosphino	CP(C)CCC=O	CP(C)C[CH-]C=O	356.9